**Proton affinities (computed, gas phase, 298.15 K, ±3 kJ/mol)**

**COC(=O)c1nc2ccc(C(F)(F)F)cc2[nH]1**

ion formed: atom, proton affinity (kJ/mol)
COC(=O)c1[nH]c2cc(C(F)(F)F)ccc2[nH+]1: N, 923.1
COC(=[OH+])c1nc2ccc(C(F)(F)F)cc2[nH]1: O, 841.3
C[OH+]C(=O)c1nc2ccc(C(F)(F)F)cc2[nH]1: O, 771.0

**COC(=O)c1nc2ccc(C(N)=O)cc2[nH]1**

COC(=O)c1[nH]c2cc(C(N)=O)ccc2[nH+]1: N, 939.3
COC(=O)c1nc2ccc(C(N)=[OH+])cc2[nH]1: O, 897.8
COC(=[OH+])c1nc2ccc(C(N)=O)cc2[nH]1: O, 855.0
C[OH+]C(=O)c1nc2ccc(C(N)=O)cc2[nH]1: O, 784.6

**COC(=O)c1nc2ccc(C)cc2[nH]1**

COC(=O)c1[nH]c2cc(C)ccc2[nH+]1: N, 958.7
COC(=[OH+])c1nc2ccc(C)cc2[nH]1: O, 874.7
C[OH+]C(=O)c1nc2ccc(C)cc2[nH]1: O, 803.6

**COC(=O)c1nc2ccc(C3CC3)cc2[nH]1**

COC(=O)c1[nH]c2cc(C3CC3)ccc2[nH+]1: N, 962.6
COC(=[OH+])c1nc2ccc(C3CC3)cc2[nH]1: O, 879.8
C[OH+]C(=O)c1nc2ccc(C3CC3)cc2[nH]1: O, 807.7

**COC(=O)c1nc2ccc(CN)cc2[nH]1**

COC(=O)c1[nH]c2cc(CN)ccc2[nH+]1: N, 966.9
COC(=O)c1nc2ccc(C[NH3+])cc2[nH]1: N, 925.5
COC(=[OH+])c1nc2ccc(CN)cc2[nH]1: O, 881.4
C[OH+]C(=O)c1nc2ccc(CN)cc2[nH]1: O, 806.0

**COC(=O)c1nc2ccc(CO)cc2[nH]1**

COC(=O)c1[nH]c2cc(CO)ccc2[nH+]1: N, 961.9
COC(=[OH+])c1nc2ccc(CO)cc2[nH]1: O, 877.2
COC(=O)c1nc2ccc(C[OH2+])cc2[nH]1: O, 807.5
C[OH+]C(=O)c1nc2ccc(CO)cc2[nH]1: O, 806.0

**COC(=O)c1nc2ccc(N(C)C)cc2[nH]1**

COC(=O)c1[nH]c2cc(N(C)C)ccc2[nH+]1: N, 981.4
COC(=O)c1nc2ccc([NH+](C)C)cc2[nH]1: N, 943.6
COC(=[OH+])c1nc2ccc(N(C)C)cc2[nH]1: O, 909.1
C[OH+]C(=O)c1nc2ccc(N(C)C)cc2[nH]1: O, 831.6

**COC(=O)c1nc2ccc(NC(C)=O)cc2[nH]1**

COC(=O)c1[nH]c2cc(NC(C)=O)ccc2[nH+]1: N, 962.3
COC(=O)c1nc2ccc(NC(C)=[OH+])cc2[nH]1: O, 897.8
COC(=[OH+])c1nc2ccc(NC(C)=O)cc2[nH]1: O, 883.2
C[OH+]C(=O)c1nc2ccc(NC(C)=O)cc2[nH]1: O, 809.2

**COC(=O)c1nc2ccc(OC)cc2[nH]1**

COC(=O)c1[nH]c2cc(OC)ccc2[nH+]1: N, 961.4
COC(=[OH+])c1nc2ccc(OC)cc2[nH]1: O, 883.5
COc1ccc2nc(C(=O)[OH+]C)[nH]c2c1: O, 809.5
COC(=O)c1nc2ccc([OH+]C)cc2[nH]1: O, 787.4

**COC(=O)c1nc2ccc(S)cc2[nH]1**

COC(=O)c1[nH]c2cc(S)ccc2[nH+]1: N, 947.5
COC(=[OH+])c1nc2ccc(S)cc2[nH]1: O, 869.0
C[OH+]C(=O)c1nc2ccc(S)cc2[nH]1: O, 795.8
COC(=O)c1nc2ccc([SH2+])cc2[nH]1: S, 790.0

**COc1ccc2nc(C(=O)O)[nH]c2c1**

COc1ccc2[nH+]c(C(=O)O)[nH]c2c1: N, 937.7
COc1ccc2nc(C(O)=[OH+])[nH]c2c1: O, 855.1
C[OH+]c1ccc2nc(C(=O)O)[nH]c2c1: O, 769.8
COc1ccc2nc(C(=O)[OH2+])[nH]c2c1: O, 769.8

**COc1ccc2nc(C(C)(C)C)[nH]c2c1**

COc1ccc2[nH+]c(C(C)(C)C)[nH]c2c1: N, 994.3
C[OH+]c1ccc2nc(C(C)(C)C)[nH]c2c1: O, 809.5